Calculated reaction enthalpies from bond strengths (isolated molecules, 298.15 K, bond dissociation enthalpies in kcal/mol, from a machine-learned potential, ±0.5 kcal/mol)

S=C(Cl)CC1CCC1 + methane (C) → methylcyclobutane (CC1CCC1) + CC(=S)Cl; broken C-C in S=C(Cl)CC1CCC1 75.2, C-H in methane (C) 104.7; formed C-C in methylcyclobutane (CC1CCC1) 90.5, C-H in CC(=S)Cl 86.5; ΔH 179.9 - 177.0 = 2.9 kcal/mol